Reaction enthalpies from bond strengths (computed, isolated molecules, 298.15 K, bond dissociation enthalpies in kJ/mol, ±2 kJ/mol)

CC(N)CCBr + CCl (chloromethane) → CBr (bromomethane) + CC(N)CCCl
Broken: Br-C in CC(N)CCBr 298.4, C-Cl in CCl (chloromethane) 349.7
Formed: Br-C in CBr (bromomethane) 293.5, C-Cl in CC(N)CCCl 355.5
ΔH = 648.1 - 649.0 = -0.9 kJ/mol

COCCC(=N)OCC1CC1 + F (hydrogen fluoride) → COCF + CC(=N)OCC1CC1
Broken: C-C in COCCC(=N)OCC1CC1 339.5, F-H in F (hydrogen fluoride) 570.3
Formed: C-F in COCF 485.1, C-H in CC(=N)OCC1CC1 403.7
ΔH = 909.8 - 888.8 = 21.0 kJ/mol